Conformers (calculated, isolated molecules, atoms numbered as in the SMILES, hydrogens last, ±0.4 kJ/mol):

**CCO[C@H]1CC[C@H]2CCCCC[C@@H]21**

conformer: shape | ΔE (kJ/mol)
1: C1-C2-O3-C4 -178°; C2-O3-C4-C5 172° | 0.0
2: C1-C2-O3-C4 174°; C2-O3-C4-C5 78° | 1.2
3: C1-C2-O3-C4 177°; C2-O3-C4-C5 73° | 1.5
4: C1-C2-O3-C4 -175°; C2-O3-C4-C5 174° | 5.2
5: C1-C2-O3-C4 83°; C2-O3-C4-C5 82° | 6.8

**C=CCC(=C)[C@H]1CO1**

1: C1-C2-C3-C4 117°; C2-C3-C4-C5 117°; C3-C4-C6-C7 109° | 0.0
2: C1-C2-C3-C4 -119°; C2-C3-C4-C5 -110°; C3-C4-C6-C7 111° | 0.3
3: C1-C2-C3-C4 119°; C2-C3-C4-C5 -13°; C3-C4-C6-C7 108° | 1.6
4: C1-C2-C3-C4 -17°; C2-C3-C4-C5 111°; C3-C4-C6-C7 120° | 2.7
5: C1-C2-C3-C4 114°; C2-C3-C4-C5 113°; C3-C4-C6-C7 -137° | 5.1

**CS[C@]1(S)Cc2c(C)ccc(C(C)(C)C)c2O[C@H]1O**

1: C1-S2-C3-S4 77°; S2-C3-S4-H23 -173°; C10-C11-C12-C13 -1°; O17-C18-O19-H41 71° | 0.0
2: C1-S2-C3-S4 -54°; S2-C3-S4-H23 -178°; C10-C11-C12-C13 -119°; O17-C18-O19-H41 70° | 0.4
3: C1-S2-C3-S4 -72°; S2-C3-S4-H23 171°; C10-C11-C12-C13 0°; O17-C18-O19-H41 -59° | 6.3
4: C1-S2-C3-S4 71°; S2-C3-S4-H23 -177°; C10-C11-C12-C13 -119°; O17-C18-O19-H41 -61° | 8.5